## Interaction energies of FCC[C@@H]1CO1 and c1ccncc1 (pyridine), C···N, calculated (gas phase, molecules kept rigid in the shapes that they have in contact, zero with the same shapes far apart, from a machine-learned potential, ±0.4 kJ/mol)

| distance (Å) | energy (kJ/mol) |
| --- | --- |
| 2.98 | -10 |
| 3.18 | -18 |
| 3.38 | -20 |
| 3.58 | -19 |
| 3.78 | -17 |
| 4.08 | -13 |
| 4.38 | -10 |
| 4.88 | -7 |
| 5.38 | -5 |
| 6.38 | -2 |
| 7.38 | -1 |
| 9.38 | -1 |